Enthalpies of homolysis of COc1ccc(CN(C)C=C[Si](C)(C)C)cc1, calculated (isolated molecules, 298.15 K, machine-learned potential, ±0.6 kcal/mol)

bond  radicals formed                                            enthalpy of homolysis (kcal/mol)
C-N   [CH2]c1ccc(OC)cc1 + C[N]C=C[Si](C)(C)C                     58.1
C-O   [CH3] (methyl radical) + CN(C=C[Si](C)(C)C)Cc1ccc([O])cc1  64.4
C-N   COc1ccc(C[N]C=C[Si](C)(C)C)cc1 + [CH3] (methyl radical)    70.1
C-H   COc1ccc([CH]N(C)C=C[Si](C)(C)C)cc1 + [H] (hydrogen atom)   82.9
C-Si  COc1ccc(CN(C)C=C[Si](C)C)cc1 + [CH3] (methyl radical)      90.8
C-H   [CH2]N(C=C[Si](C)(C)C)Cc1ccc(OC)cc1 + [H] (hydrogen atom)  91.1
C-C   COc1cc[c]cc1 + [CH2]N(C)C=C[Si](C)(C)C                     94.4
C-N   C[N]Cc1ccc(OC)cc1 + [CH]=C[Si](C)(C)C                      96.0
C-H   [CH2]Oc1ccc(CN(C)C=C[Si](C)(C)C)cc1 + [H] (hydrogen atom)  97.5
C-H   [CH2][Si](C)(C)C=CN(C)Cc1ccc(OC)cc1 + [H] (hydrogen atom)  101.1
C-O   C[O] (methoxy radical) + CN(C=C[Si](C)(C)C)Cc1cc[c]cc1     101.7
C-H   COc1ccc(CN(C)C=[C][Si](C)(C)C)cc1 + [H] (hydrogen atom)    105.0
C-H   COc1ccc(CN(C)[C]=C[Si](C)(C)C)cc1 + [H] (hydrogen atom)    105.6
C-Si  [CH]=CN(C)Cc1ccc(OC)cc1 + C[Si](C)C                        106.7
C-H   COc1[c]cc(CN(C)C=C[Si](C)(C)C)cc1 + [H] (hydrogen atom)    112.3
C-H   COc1c[c]c(CN(C)C=C[Si](C)(C)C)cc1 + [H] (hydrogen atom)    112.4